A distorted molecule, calculated positions (nm) and forces (kJ/mol/nm, ±9). Atoms in the order of the SMILES, hydrogens last

# COc1ccc([C@H]2CS2)cc1

Energy above the relaxed shape: 91.7 kJ/mol

{"atoms": ["C", "O", "C", "C", "C", "C", "C", "C", "S", "C", "C", "H", "H", "H", "H", "H", "H", "H", "H", "H", "H"],
 "positions": [[-0.0823, -0.0162, -0.3698], [-0.1103, -0.106, -0.2582], [-0.0601, -0.0693, -0.1363], [0.0243, 0.0401, -0.1114], [0.0667, 0.0637, 0.0202], [0.0311, -0.0144, 0.1228], [0.0872, 0.0066, 0.2629], [0.0841, 0.1552, 0.3169], [-0.0392, 0.0403, 0.3906], [-0.0506, -0.1219, 0.0972], [-0.0956, -0.1546, -0.0287], [0.0325, -0.0241, -0.3924], [-0.1052, 0.0795, -0.3541], [-0.1198, -0.0628, -0.4594], [0.0543, 0.1103, -0.1908], [0.1356, 0.1482, 0.0362], [0.17, -0.0528, 0.2894], [0.166, 0.1793, 0.381], [0.0507, 0.2249, 0.2492], [-0.0879, -0.1894, 0.1802], [-0.1757, -0.229, -0.0562]],
 "forces": [[4021.0, -4899.0, -257.0], [-23.0, 1152.0, -612.0], [437.0, -15.0, 123.0], [-414.0, -26.0, -569.0], [1240.0, 1908.0, -1855.0], [581.0, -765.0, 2429.0], [-1797.0, 2651.0, -549.0], [463.0, -4005.0, 599.0], [732.0, 325.0, -299.0], [-1654.0, -2556.0, 1117.0], [-1054.0, 519.0, -1484.0], [-1659.0, 439.0, 655.0], [-1297.0, 3438.0, 650.0], [-897.0, 87.0, 41.0], [-173.0, -530.0, 463.0], [-415.0, -410.0, -32.0], [713.0, -601.0, 490.0], [196.0, 296.0, 294.0], [-837.0, 1463.0, -1178.0], [649.0, 1022.0, -808.0], [1189.0, 508.0, 780.0]]}